## Computed proton affinities of COC(C)(O)OC(C)=O (gas phase, 298.15 K, ±0.02 eV)

ion formed,atom,proton affinity (eV)
COC(C)(O)OC(C)=[OH+],O,8.833